Computed bond lengths and angles (gas phase, atoms numbered as in the SMILES, hydrogens last)

**O=S(=O)(Nc1ccccc1)C1CCCCCC1**

| bond | length (Å) |
| --- | --- |
| O1=S2 | 1.429 |
| S2=O3 | 1.427 |
| S2-N4 | 1.654 |
| N4-C5 | 1.418 |
| C5:C6 | 1.394 |
| C6:C7 | 1.389 |
| C7:C8 | 1.390 |
| C8:C9 | 1.391 |
| C9:C10 | 1.390 |
| S2-C11 | 1.786 |
| C11-C12 | 1.532 |
| C12-C13 | 1.531 |
| C13-C14 | 1.531 |
| C14-C15 | 1.529 |
| C15-C16 | 1.525 |
| C16-C17 | 1.529 |
| C10:C5 | 1.394 |
| C17-C11 | 1.529 |

| angle | value (degrees) |
| --- | --- |
| O1-S2-O3 | 121.1 |
| O1-S2-N4 | 104.6 |
| O1-S2-C11 | 109.7 |
| O3-S2-N4 | 107.9 |
| O3-S2-C11 | 107.2 |
| N4-S2-C11 | 105.3 |
| S2-N4-C5 | 121.5 |
| N4-C5-C6 | 119.2 |
| N4-C5-C10 | 120.8 |
| C6-C5-C10 | 120.0 |
| C5-C6-C7 | 120.1 |
| C6-C7-C8 | 120.2 |
| C7-C8-C9 | 119.5 |
| C8-C9-C10 | 120.9 |

**O=S(=O)(Nc1ccccc1)[C@H]1CCCCCS1**

| bond | length (Å) |
| --- | --- |
| O1=S2 | 1.426 |
| S2=O3 | 1.426 |
| S2-N4 | 1.649 |
| N4-C5 | 1.423 |
| C5:C6 | 1.394 |
| C6:C7 | 1.390 |
| C7:C8 | 1.391 |
| C8:C9 | 1.390 |
| C9:C10 | 1.390 |
| S2-C11 | 1.790 |
| C11-C12 | 1.526 |
| C12-C13 | 1.529 |
| C13-C14 | 1.535 |
| C14-C15 | 1.530 |
| C15-C16 | 1.522 |
| C16-S17 | 1.813 |
| C10:C5 | 1.394 |
| S17-C11 | 1.809 |

| angle | value (degrees) |
| --- | --- |
| O1-S2-O3 | 121.4 |
| O1-S2-N4 | 105.5 |
| O1-S2-C11 | 109.0 |
| O3-S2-N4 | 108.4 |
| O3-S2-C11 | 106.6 |
| N4-S2-C11 | 104.9 |
| S2-N4-C5 | 119.9 |
| N4-C5-C6 | 120.7 |
| N4-C5-C10 | 119.1 |
| C6-C5-C10 | 120.2 |
| C5-C6-C7 | 119.3 |
| C6-C7-C8 | 120.8 |
| C7-C8-C9 | 119.5 |
| C8-C9-C10 | 120.2 |